Calculated geometry and vibrations (gas phase, Å, at the energy minimum)

OC[C@@H]1C=C(c2cccs2)C1, C9H10OS

21
OC[C@@H]1C=C(c2cccs2)C1
H -2.204 0.314 1.561
C 1.865 -1.537 -0.255
C 0.441 1.259 0.555
H -1.982 0.482 -1.359
C 1.307 -3.275 -1.677
O -2.054 1.069 2.135
C -0.013 0.138 -0.359
H -0.763 2.893 -0.385
H 1.334 -4.195 -2.234
C -1.873 2.207 1.310
C -0.901 1.963 0.171
H -1.493 2.992 1.963
C 0.649 -1.093 -0.714
H 0.518 0.997 1.609
H 1.341 1.780 0.229
H 2.456 -0.977 0.454
S -0.031 -2.218 -1.829
C -1.168 0.748 -0.697
C 2.242 -2.788 -0.807
H 3.161 -3.303 -0.574
H -2.832 2.543 0.902

Frequencies (harmonic, cm-1): 43, 55, 110, 151, 161, 272, 285, 341, 349, 415, 442, 522, 580, 623, 662, 711, 760, 764, 837, 851, 862, 886, 900, 917, 974, 983, 1030, 1058, 1070, 1100, 1115, 1143, 1177, 1210, 1240, 1254, 1266, 1321, 1331, 1379, 1386, 1428, 1469, 1474, 1515, 1550, 1663, 3004, 3051, 3061, 3091, 3121, 3182, 3211, 3227, 3255, 3813
Zero-point energy: 440.5 kJ/mol
Entropy at 298.15 K (vibrations below 60 cm^-1 counted as 60): 422.8 J/(mol K)
Rotational constants (GHz): 2.542, 0.492, 0.463

O=CCC(O)(O)c1ccccc1, C9H10O3

22
O=CCC(O)(O)c1ccccc1
C -1.641 2.706 0.665
H -1.099 -0.370 1.991
H 0.881 -3.328 -2.348
H 0.838 1.512 -1.316
C -0.050 0.441 0.313
H 2.513 0.002 0.451
C 0.262 -1.598 -1.105
C 0.968 -2.908 -1.333
H -0.795 -1.823 -0.939
H -2.513 1.639 2.309
O 2.115 -0.441 -0.304
C 0.094 1.540 -0.533
O 1.573 -3.521 -0.482
C -1.786 1.612 1.509
H -2.253 3.585 0.806
H 1.245 -2.377 1.033
H -0.578 3.518 -1.015
C 0.800 -0.793 0.078
C -0.997 0.479 1.334
H 0.321 -0.999 -2.014
C -0.699 2.668 -0.358
O 0.804 -1.544 1.255

Frequencies (harmonic, cm-1): 40, 82, 101, 112, 202, 250, 266, 311, 356, 378, 412, 456, 492, 560, 572, 626, 677, 693, 713, 748, 776, 863, 867, 917, 949, 964, 996, 1006, 1010, 1018, 1051, 1093, 1118, 1139, 1174, 1196, 1236, 1259, 1323, 1344, 1351, 1373, 1427, 1442, 1468, 1486, 1533, 1634, 1654, 1768, 2956, 3049, 3106, 3181, 3189, 3198, 3207, 3220, 3691, 3816
Zero-point energy: 461.1 kJ/mol
Entropy at 298.15 K (vibrations below 60 cm^-1 counted as 60): 429.4 J/(mol K)
Rotational constants (GHz): 2.383, 0.551, 0.513

CS[C@@H]1CC[C@H]1c1ccncc1, C10H13NS

25
CS[C@@H]1CC[C@H]1c1ccncc1
C -0.841 1.195 1.064
H -0.071 1.952 0.985
H 3.278 -1.030 -0.456
C 2.810 -0.080 -0.199
H 2.427 -0.868 1.895
C 0.790 -0.599 0.360
H 1.148 1.108 -0.956
H 0.793 -1.681 0.217
H 3.524 0.727 -0.341
C 2.056 -0.174 1.145
S 1.266 -0.707 -2.498
C 1.441 0.058 -0.890
H 1.925 0.808 1.598
H -1.469 -2.097 0.739
H -0.485 0.898 -2.909
C -0.563 -0.145 0.797
H -0.674 -0.593 -3.847
C -0.421 -0.187 -2.871
C -1.619 -1.043 0.930
H -2.355 2.602 1.643
N -3.143 0.706 1.562
C -2.126 1.564 1.436
H -1.120 -0.572 -2.132
H -3.700 -1.266 1.417
C -2.872 -0.576 1.310

Frequencies (harmonic, cm-1): 37, 51, 60, 120, 163, 170, 206, 242, 322, 340, 383, 386, 508, 560, 628, 676, 728, 742, 764, 790, 832, 884, 905, 932, 953, 966, 976, 980, 1004, 1007, 1008, 1019, 1083, 1092, 1103, 1116, 1206, 1220, 1239, 1245, 1251, 1259, 1264, 1276, 1303, 1347, 1360, 1400, 1448, 1476, 1489, 1490, 1507, 1532, 1607, 1647, 3042, 3047, 3066, 3070, 3072, 3129, 3129, 3141, 3147, 3168, 3170, 3187, 3189
Zero-point energy: 549.5 kJ/mol
Entropy at 298.15 K (vibrations below 60 cm^-1 counted as 60): 450.0 J/(mol K)
Rotational constants (GHz): 1.360, 0.540, 0.450

CC(=O)[C@@H]1C[C@@H](Cc2ccccc2)CO1, C13H16O2

31
CC(=O)[C@@H]1C[C@@H](Cc2ccccc2)CO1
H 0.583 1.509 -1.786
H -0.673 0.609 4.371
C -0.366 0.773 -0.012
H 3.469 -2.099 -2.613
H -1.975 2.258 0.285
C -0.616 2.043 1.969
O 0.551 1.237 2.110
H -1.396 -1.650 -1.894
C 0.882 0.649 0.850
C -1.502 0.342 3.718
H 2.002 -4.082 -2.827
H -1.065 -0.022 0.266
C -1.789 1.462 2.758
H 1.200 -0.377 1.021
C 2.404 -2.006 -2.452
C 1.858 -0.768 -2.128
H -0.437 -3.847 -2.469
H 2.504 0.097 -2.039
C 0.488 -0.623 -1.919
C -0.100 0.701 -1.511
H -1.035 0.873 -2.047
H -0.356 2.928 0.016
C -0.915 2.111 0.475
H -1.181 -0.539 3.162
H 1.713 1.202 0.397
C 1.581 -3.120 -2.573
O -2.898 1.925 2.603
H -0.416 3.029 2.395
C 0.211 -2.987 -2.371
H -2.396 0.121 4.290
C -0.329 -1.748 -2.047

Frequencies (harmonic, cm-1): 22, 25, 33, 57, 80, 116, 164, 198, 239, 270, 315, 352, 411, 415, 458, 478, 486, 559, 593, 628, 630, 712, 739, 753, 772, 828, 859, 871, 908, 929, 931, 955, 970, 988, 1006, 1012, 1019, 1032, 1050, 1073, 1084, 1116, 1123, 1144, 1171, 1178, 1199, 1209, 1233, 1236, 1274, 1281, 1305, 1329, 1335, 1352, 1356, 1366, 1376, 1396, 1413, 1464, 1475, 1487, 1491, 1498, 1529, 1533, 1632, 1654, 1771, 2999, 3021, 3032, 3042, 3051, 3058, 3080, 3105, 3121, 3135, 3166, 3169, 3169, 3186, 3195, 3208
Zero-point energy: 691.9 kJ/mol
Entropy at 298.15 K (vibrations below 60 cm^-1 counted as 60): 498.2 J/(mol K)
Rotational constants (GHz): 1.385, 0.278, 0.273

CC(=O)[C@@H]1C[C@H](Cc2ccccc2)CO1, C13H16O2

31
CC(=O)[C@@H]1C[C@H](Cc2ccccc2)CO1
H -0.683 1.981 1.137
C -1.186 1.370 -2.099
O 0.732 -3.024 3.866
H 2.083 -1.608 2.248
C 0.216 -0.508 2.052
C -0.684 1.204 0.370
H -1.520 1.555 -4.209
H 0.141 3.368 -4.495
H 1.376 0.657 0.667
C -0.030 2.937 -3.519
C -0.483 1.828 -0.985
C 0.393 0.177 0.701
C 1.065 -1.773 1.890
H -0.613 -1.351 -0.447
H -0.837 -0.770 2.192
C -0.963 1.919 -3.357
C 0.676 3.403 -2.414
C 0.478 -2.924 2.686
H 0.533 0.090 2.902
C -0.439 -3.869 1.961
H -0.895 -4.548 2.674
C 0.412 -1.030 -0.224
H -1.661 0.715 0.409
C 0.450 2.851 -1.159
H 0.999 3.222 -0.302
H -1.204 -3.314 1.418
H 0.132 -4.422 1.217
H -1.917 0.581 -1.979
O 1.097 -2.055 0.493
H 1.399 4.198 -2.530
H 0.935 -0.861 -1.162

Frequencies (harmonic, cm-1): 24, 30, 47, 53, 84, 122, 154, 196, 214, 258, 304, 348, 404, 410, 436, 488, 513, 570, 590, 615, 629, 673, 712, 766, 807, 829, 858, 869, 900, 928, 933, 956, 984, 987, 1005, 1017, 1019, 1034, 1050, 1073, 1088, 1115, 1122, 1149, 1173, 1190, 1199, 1210, 1234, 1257, 1273, 1279, 1321, 1326, 1338, 1349, 1359, 1367, 1375, 1395, 1412, 1466, 1476, 1488, 1491, 1496, 1528, 1533, 1633, 1654, 1774, 2982, 3027, 3028, 3043, 3049, 3057, 3079, 3114, 3120, 3131, 3167, 3167, 3169, 3186, 3196, 3208
Zero-point energy: 692.0 kJ/mol
Entropy at 298.15 K (vibrations below 60 cm^-1 counted as 60): 499.4 J/(mol K)
Rotational constants (GHz): 1.889, 0.247, 0.237